Conformers (calculated, isolated molecules, atoms numbered as in the SMILES, hydrogens last, from a machine-learned potential, ±0.4 kJ/mol):

FC(F)[C@H](F)C[SiH3]:

conformer: shape | relative energy (kJ/mol)
1: F1-C2-C4-F5 -172°; C2-C4-C6-Si7 176° | 0.0
2: F1-C2-C4-F5 75°; C2-C4-C6-Si7 -64° | 0.2
3: F1-C2-C4-F5 69°; C2-C4-C6-Si7 65° | 5.1
4: F1-C2-C4-F5 60°; C2-C4-C6-Si7 173° | 5.9
5: F1-C2-C4-F5 58°; C2-C4-C6-Si7 63° | 10.6

FC(F)[C@H](F)Cc1ccco1:

1: F1-C2-C4-F5 -171°; C2-C4-C6-C7 -176°; C4-C6-C7-C8 -112° | 0.0
2: F1-C2-C4-F5 177°; C2-C4-C6-C7 54°; C4-C6-C7-C8 -97° | 2.5
3: F1-C2-C4-F5 77°; C2-C4-C6-C7 -67°; C4-C6-C7-C8 119° | 3.4
4: F1-C2-C4-F5 -170°; C2-C4-C6-C7 -171°; C4-C6-C7-C8 101° | 4.2
5: F1-C2-C4-F5 61°; C2-C4-C6-C7 -174°; C4-C6-C7-C8 -112° | 5.9

FC(F)C[C@H](F)[C@H]1CO1:

1: F1-C2-C4-C5 179°; C2-C4-C5-F6 -62°; C4-C5-C7-C8 -146° | 0.0
2: F1-C2-C4-C5 -179°; C2-C4-C5-F6 -172°; C4-C5-C7-C8 -146° | 3.0
3: F1-C2-C4-C5 179°; C2-C4-C5-F6 -62°; C4-C5-C7-C8 101° | 3.5
4: F1-C2-C4-C5 68°; C2-C4-C5-F6 52°; C4-C5-C7-C8 -145° | 4.8
5: F1-C2-C4-C5 -172°; C2-C4-C5-F6 61°; C4-C5-C7-C8 107° | 6.2

FC(F)C[C@H](F)[C@@H]1CO1:

1: F1-C2-C4-C5 -62°; C2-C4-C5-F6 -60°; C4-C5-C7-C8 133° | 0.0
2: F1-C2-C4-C5 180°; C2-C4-C5-F6 -60°; C4-C5-C7-C8 -92° | 1.3
3: F1-C2-C4-C5 70°; C2-C4-C5-F6 59°; C4-C5-C7-C8 -87° | 5.1
4: F1-C2-C4-C5 55°; C2-C4-C5-F6 -165°; C4-C5-C7-C8 128° | 6.0
5: F1-C2-C4-C5 50°; C2-C4-C5-F6 -171°; C4-C5-C7-C8 -96° | 6.3